**Calculated reaction energies (isolated molecules, 298.15 K, machine-learned potential, ±0.6 kcal/mol)**

reaction	type	heat of reaction (kcal/mol)	ΔG (kcal/mol)
C[Si](C)(C)C[SiH2]F + chlorine (ClCl) -> C[Si](C)(C)C(Cl)[SiH2]F + hydrogen chloride (Cl)	chlorination of a saturated carbon	-24.9	-24.0
C[Si](C)(C)C[SiH2]F + chlorine (ClCl) -> C[Si](C)(CCl)C[SiH2]F + hydrogen chloride (Cl)	chlorination of a saturated carbon	-26.0	-25.0
C[Si](C)(C)C[SiH3] + chlorine (ClCl) -> C[Si](C)(C)C([SiH3])Cl + hydrogen chloride (Cl)	chlorination of a saturated carbon	-25.0	-24.3
C[Si](C)(C)C[SiH3] + chlorine (ClCl) -> C[Si](C)(C[SiH3])CCl + hydrogen chloride (Cl)	chlorination of a saturated carbon	-25.9	-25.3
C[Si](C)(C)[SiH2]C[SiH3] + chlorine (ClCl) -> C[Si](C)(C)[SiH2]C([SiH3])Cl + hydrogen chloride (Cl)	chlorination of a saturated carbon	-25.1	-24.0
C[Si](C)(C)[SiH2]C[SiH3] + chlorine (ClCl) -> C[Si](C)(CCl)[SiH2]C[SiH3] + hydrogen chloride (Cl)	chlorination of a saturated carbon	-26.4	-25.2